A relaxed molecule: computed positions (Å); atoms in no particular order

14
C4H7ClO2
O 0.131 -2.254 0.460
H -1.100 -0.099 0.961
C -0.310 0.059 0.224
H -0.002 1.291 -1.528
H 0.756 1.502 1.418
Cl -1.348 2.556 -0.076
H 1.259 -0.171 1.701
C 0.949 0.544 0.942
H 1.765 0.671 0.230
H -1.637 0.636 -1.387
O 0.046 -1.449 -1.628
C -0.036 -1.267 -0.440
C -0.795 1.036 -0.832
H 0.324 -3.054 -0.046

Bonds of each atom but hydrogen, with their lengths:
O1: C12 1.346, H14 0.966
C3: H2 1.092, C8 1.528, C12 1.508, C13 1.518
Cl6: C13 1.785
C8: C3 1.528, H5 1.087, H7 1.088, H9 1.090
O11: C12 1.205
C12: O1 1.346, C3 1.508, O11 1.205
C13: C3 1.518, H4 1.085, Cl6 1.785, H10 1.085

Double bond: O11=C12

SMILES: C[C@@H](CCl)C(=O)O

Atoms in the order of the SMILES: C8, C3, C13, Cl6, C12, O11, O1